## Bond dissociation enthalpies of C=CC(OCC=CC(=O)O)S(C)(=O)=O, calculated (gas phase, 298.15 K, some bonds left out, machine-learned potential, ±0.6 kcal/mol)

bond: radicals formed; bond dissociation enthalpy (kcal/mol)
C-H: [CH]=CC(OCC=CC(=O)O)S(C)(=O)=O + hydrogen atom, [H]; 112.2
C-H: C=CC(OCC=[C]C(=O)O)S(C)(=O)=O + hydrogen atom, [H]; 111.5
C-H: C=[C]C(OCC=CC(=O)O)S(C)(=O)=O + hydrogen atom, [H]; 111.5
C-H: C=CC(OC[C]=CC(=O)O)S(C)(=O)=O + hydrogen atom, [H]; 110.1
C-O: C=CC(OCC=C[C]=O)S(C)(=O)=O + hydroxyl radical, [OH]; 109.5
O-H: C=CC(OCC=CC([O])=O)S(C)(=O)=O + hydrogen atom, [H]; 108.4
C-H: [CH2]S(=O)(=O)C(C=C)OCC=CC(=O)O + hydrogen atom, [H]; 104.5
C-C: [CH]=CCOC(C=C)S(C)(=O)=O + O=[C]O; 103.8
C-C: [CH2]OC(C=C)S(C)(=O)=O + [CH]=CC(=O)O; 99.9
C-C: vinyl radical, [CH]=C + CS(=O)(=O)[CH]OCC=CC(=O)O; 97.6
C-H: C=C[C](OCC=CC(=O)O)S(C)(=O)=O + hydrogen atom, [H]; 84.9
C-H: C=CC(O[CH]C=CC(=O)O)S(C)(=O)=O + hydrogen atom, [H]; 79.0
C-O: C=C[CH]S(C)(=O)=O + [O]CC=CC(=O)O; 72.2
C-S: C=CC(OCC=CC(=O)O)[S](=O)=O + methyl radical, [CH3]; 69.5
C-S: C=C[CH]OCC=CC(=O)O + C[S](=O)=O; 53.4